Computed proton affinities (gas phase, 298.15 K, machine-learned potential, ±0.03 eV)

CC(=O)C(F)(F)C1CCC(CNc2ccc(NOP(C)C)o2)CC1:

ion formed                                      atom  proton affinity (eV)
CC(=O)C(F)(F)C1CCC(C[NH2+]c2ccc(NOP(C)C)o2)CC1  N     9.490
CC(=O)C(F)(F)C1CCC(CNc2ccc([NH2+]OP(C)C)o2)CC1  N     9.451
CC(=[OH+])C(F)(F)C1CCC(CNc2ccc(NOP(C)C)o2)CC1   O     8.325

CC(=O)C(NC(=O)c1cocc1NOC#N)C(=O)c1nnns1:

ion formed                                   atom  proton affinity (eV)
CC(=O)C(NC(=[OH+])c1cocc1NOC#N)C(=O)c1nnns1  O     9.453
CC(=O)C(NC(=O)c1cocc1NOC#N)C(=O)c1[nH+]nns1  N     9.251
CC(=O)C(NC(=O)c1cocc1NOC#N)C(=O)c1n[nH+]ns1  N     9.044
CC(=O)C(NC(=O)c1cocc1NOC#N)C(=O)c1nn[nH+]s1  N     8.780

CC(=O)C(O)CC1CCCCNC1:

ion formed                 atom  proton affinity (eV)
CC(=O)C(O)CC1CCCC[NH2+]C1  N     10.341

CC(=O)C(O)OC(=O)C1(Cl)CCNC1:

ion formed                        atom  proton affinity (eV)
CC(=O)C(O)OC(=O)C1(Cl)CC[NH2+]C1  N     9.900
CC(=[OH+])C(O)OC(=O)C1(Cl)CCNC1   O     8.717

CC(=O)C(Oc1ncsn1)c1nc(NN)cnc1P(C)C:

ion formed                               atom  proton affinity (eV)
CC(=O)C(Oc1ncsn1)c1nc(NN)cnc1[PH+](C)C   P     10.517
CC(=O)C(Oc1ncsn1)c1[nH+]c(NN)cnc1P(C)C   N     10.085
CC(=O)C(Oc1ncsn1)c1nc(NN)c[nH+]c1P(C)C   N     9.948
CC(=O)C(Oc1nsc[nH+]1)c1nc(NN)cnc1P(C)C   N     9.859
CC(=O)C(Oc1ncs[nH+]1)c1nc(NN)cnc1P(C)C   N     9.469
CC(=O)C(Oc1ncsn1)c1nc(N[NH3+])cnc1P(C)C  N     9.371
CC(=O)C(Oc1ncsn1)c1nc([NH2+]N)cnc1P(C)C  N     9.080

CC(=O)C(Oc1nnc(C(C)(C)C)c(Cl)n1)C1CC1:

ion formed                                 atom  proton affinity (eV)
CC(=O)C(Oc1nc(Cl)c(C(C)(C)C)n[nH+]1)C1CC1  N     9.861
CC(=O)C(Oc1n[nH+]c(C(C)(C)C)c(Cl)n1)C1CC1  N     9.664
CC(=O)C(Oc1nnc(C(C)(C)C)c(Cl)[nH+]1)C1CC1  N     9.251

CC(=O)C1(C#N)CCNCC1:

ion formed                atom  proton affinity (eV)
CC(=O)C1(C#N)CC[NH2+]CC1  N     9.531
CC(=O)C1(C#[NH+])CCNCC1   N     8.428

CC(=O)C1(C(=O)O)CCCCC1:

ion formed                  atom  proton affinity (eV)
CC(=[OH+])C1(C(=O)O)CCCCC1  O     8.912

CC(=O)C1(C)CCCC(C(F)(F)F)CCC1N[Si](C)(C)C:

ion formed                                      atom  proton affinity (eV)
CC(=O)C1(C)CCCC(C(F)(F)F)CCC1[NH2+][Si](C)(C)C  N     9.974

CC(=O)C1(CO)CN1:

ion formed            atom  proton affinity (eV)
CC(=O)C1(CO)C[NH2+]1  N     9.584
CC(=[OH+])C1(CO)CN1   O     8.941

CC(=O)C1(Cl)NCC2CCCCCCC2O1:

ion formed                       atom  proton affinity (eV)
CC(=O)C1(Cl)[NH2+]CC2CCCCCCC2O1  N     9.495
CC(=O)C1(Cl)NCC2CCCCCCC2[OH+]1   O     8.498